**Calculated isomers (gas phase, 298.15 K)**

C13H17FO2Si (±1.1 kJ/mol):

isomer	relative enthalpy (kJ/mol)
C[Si](C)(C)C(=O)/C=C\[C@@H](O)c1ccc(F)cc1	2
C[Si](C)(C)C(=O)/C=C/[C@@H](O)c1ccc(F)cc1	0

C18H17N3OS (±1.4 kJ/mol):

isomer	relative enthalpy (kJ/mol)
N#Cc1nc(/C=N\O)sc1/C=C\[C@@H]1CCCCc2ccccc21	8
N#Cc1nc(/C=N/O)sc1/C=C/[C@@H]1CCCCc2ccccc21	7
N#Cc1nc(/C=N\O)sc1/C=C/[C@@H]1CCCCc2ccccc21	6
N#Cc1nc(/C=N/O)sc1/C=C\[C@@H]1CCCCc2ccccc21	0

C9H9N3O3 (±3 kJ/mol):

isomer	relative enthalpy (kJ/mol)
COC(=O)C#CN(C)C(=O)n1cccn1	24
N=C(Cc1ccc([N+](=O)[O-])cc1)C(N)=O	0

C8H9BN2O3 (±3 kJ/mol):

isomer	relative enthalpy (kJ/mol)
NC(=O)BCc1ccc([N+](=O)[O-])cc1	508
C#Cc1cc([C@@H](CO)B(O)O)cnn1	245
NNc1ccc2ccoc2c1B(O)O	35
N#C[C@@](O)(Cc1ccncc1)B(O)O	0

C8H19N3 (±2 kJ/mol):

isomer	relative enthalpy (kJ/mol)
CC(C)(C)N1CCC[C@@H]1NN	45
CC(C)[C@@H]1C[C@H](NN)CCN1	28
CN[C@@H]1CCC[C@H](N)NCC1	0

C18H31NO2S3 (±1.4 kJ/mol):

isomer	relative enthalpy (kJ/mol)
O=S(=O)(CS[C@@H]1CC[C@@H]2CCCC[C@H]21)[C@]12NCCC[C@@H]1CCCS2	23
O=S(=O)(CS[C@@H]1CC[C@@H]2CCCC[C@H]21)[C@@]12NCCC[C@H]1CCCS2	22
O=S(=O)(CS[C@@H]1CC[C@@H]2CCCC[C@@H]21)[C@]12NCCC[C@H]1CCCS2	20
O=S(=O)(CS[C@@H]1CC[C@@H]2CCCC[C@H]21)[C@]12NCCC[C@H]1CCCS2	0

C6H6F3N (±0.8 kJ/mol):

isomer	relative enthalpy (kJ/mol)
CC#C[C@@H]1N[C@@H]1C(F)(F)F	8
CC#C[C@@H]1N[C@H]1C(F)(F)F	0

C12H13ClO3S (±3 kJ/mol):

isomer	relative enthalpy (kJ/mol)
C=C(CO/C=C\c1ccc(Cl)cc1)S(C)(=O)=O	161
CS(=O)(=O)[C@@H]1CC[C@H](c2ccc(Cl)cc2)C1=O	0